Proton affinities, calculated (gas phase, 298.15 K, from a machine-learned potential, ±2 kJ/mol)

C#CCOC(=O)C(N)C(=O)OC

ion formed	atom	proton affinity (kJ/mol)
C#CCOC(=O)C([NH3+])C(=O)OC	N	922

O=[N+]([O-])c1ncon1

ion formed	atom	proton affinity (kJ/mol)
O=[N+]([O-])c1noc[nH+]1	N	754
O=[N+]([O-])c1nco[nH+]1	N	731